Acidities, computed (gas phase, 298.15 K, from a machine-learned potential, ±2 kJ/mol)

**c1ncc2c[nH]cc2n1**

| ion formed | atom | deprotonation enthalpy (kJ/mol) |
| --- | --- | --- |
| c1ncc2c[n-]cc2n1 | N | 1407 |

**c1ncc2c[nH]nc2n1**

| ion formed | atom | deprotonation enthalpy (kJ/mol) |
| --- | --- | --- |
| c1ncc2c[n-]nc2n1 | N | 1388 |